Conformers (computed, isolated molecules, atoms numbered as in the SMILES, hydrogens last, ±0.004 eV)

**C[C@]1(NC(F)(F)F)C[C@@H]2CCC[C@@H]2N1**

conformer: shape | energy above the lowest (eV)
1: C1-C2-N3-C4 47°; C2-N3-C4-F5 169° | 0.000
2: C1-C2-N3-C4 56°; C2-N3-C4-F5 163° | 0.068
3: C1-C2-N3-C4 -47°; C2-N3-C4-F5 -163° | 0.106
4: C1-C2-N3-C4 44°; C2-N3-C4-F5 -69° | 0.132
5: C1-C2-N3-C4 167°; C2-N3-C4-F5 175° | 0.149

**COC(=O)[C@H]1C[C@H](OC(=O)c2ncn[nH]2)O[C@H](N)C1**

1: C1-O2-C3-O4 0°; O2-C3-C5-C6 177°; C6-C7-O8-C9 160°; C7-O8-C9-O10 -3°; O8-C9-C11-N12 0°; C3 on C5 axial; O8 on C7 equatorial; N18 on C17 equatorial | 0.000
2: C1-O2-C3-O4 0°; O2-C3-C5-C6 -161°; C6-C7-O8-C9 147°; C7-O8-C9-O10 -19°; O8-C9-C11-N12 -14° | 0.059
3: C1-O2-C3-O4 -1°; O2-C3-C5-C6 152°; C6-C7-O8-C9 84°; C7-O8-C9-O10 0°; O8-C9-C11-N12 3° | 0.086
4: C1-O2-C3-O4 0°; O2-C3-C5-C6 177°; C6-C7-O8-C9 173°; C7-O8-C9-O10 172°; O8-C9-C11-N12 -2°; C3 on C5 axial; O8 on C7 equatorial; N18 on C17 equatorial | 0.150
5: C1-O2-C3-O4 -2°; O2-C3-C5-C6 -79°; C6-C7-O8-C9 86°; C7-O8-C9-O10 -2°; O8-C9-C11-N12 178°; C3 on C5 axial; O8 on C7 equatorial; N18 on C17 equatorial | 0.165

**COC(=O)[C@H]1C[C@H](OC(=O)c2ncn[nH]2)O[C@@H](N)C1**

1: C1-O2-C3-O4 -1°; O2-C3-C5-C6 -167°; C6-C7-O8-C9 158°; C7-O8-C9-O10 -4°; O8-C9-C11-N12 -2° | 0.000
2: C1-O2-C3-O4 -3°; O2-C3-C5-C6 -170°; C6-C7-O8-C9 162°; C7-O8-C9-O10 -2°; O8-C9-C11-N12 0°; C3 on C5 axial; O8 on C7 equatorial; N18 on C17 axial | 0.015
3: C1-O2-C3-O4 0°; O2-C3-C5-C6 167°; C6-C7-O8-C9 152°; C7-O8-C9-O10 -7°; O8-C9-C11-N12 -3°; C3 on C5 equatorial; O8 on C7 axial; N18 on C17 equatorial | 0.015
4: C1-O2-C3-O4 0°; O2-C3-C5-C6 174°; C6-C7-O8-C9 86°; C7-O8-C9-O10 0°; O8-C9-C11-N12 2°; C3 on C5 equatorial; O8 on C7 axial; N18 on C17 equatorial | 0.017
5: C1-O2-C3-O4 -1°; O2-C3-C5-C6 164°; C6-C7-O8-C9 85°; C7-O8-C9-O10 -1°; O8-C9-C11-N12 2°; C3 on C5 equatorial; O8 on C7 axial; N18 on C17 equatorial | 0.035

**COC(=O)[C@H]1C[C@@H](OC(=O)c2ncn[nH]2)O[C@@H](N)C1**

1: C1-O2-C3-O4 1°; O2-C3-C5-C6 70°; C6-C7-O8-C9 -161°; C7-O8-C9-O10 4°; O8-C9-C11-N12 0°; C3 on C5 equatorial; O8 on C7 equatorial; N18 on C17 equatorial | 0.000
2: C1-O2-C3-O4 0°; O2-C3-C5-C6 -8°; C6-C7-O8-C9 -162°; C7-O8-C9-O10 4°; O8-C9-C11-N12 -2°; C3 on C5 equatorial; O8 on C7 equatorial; N18 on C17 equatorial | 0.041
3: C1-O2-C3-O4 0°; O2-C3-C5-C6 -123°; C6-C7-O8-C9 -161°; C7-O8-C9-O10 4°; O8-C9-C11-N12 -1°; C3 on C5 equatorial; O8 on C7 equatorial; N18 on C17 equatorial | 0.041
4: C1-O2-C3-O4 0°; O2-C3-C5-C6 67°; C6-C7-O8-C9 -158°; C7-O8-C9-O10 7°; O8-C9-C11-N12 -175°; C3 on C5 equatorial; O8 on C7 equatorial; N18 on C17 equatorial | 0.057
5: C1-O2-C3-O4 1°; O2-C3-C5-C6 74°; C6-C7-O8-C9 -84°; C7-O8-C9-O10 2°; O8-C9-C11-N12 -177°; C3 on C5 equatorial; O8 on C7 equatorial; N18 on C17 equatorial | 0.079